Reaction enthalpies from bond strengths (computed, gas phase, 298.15 K, bond dissociation enthalpies in kJ/mol, machine-learned potential, ±3 kJ/mol)

C#CCC1CCC(c2ccc(N)cc2)CC1 + chlorine (ClCl) -> C#CCC1CCC(c2ccc(N)cc2Cl)CC1 + hydrogen chloride (Cl)
Broken: C-H in C#CCC1CCC(c2ccc(N)cc2)CC1 467.4, Cl-Cl in chlorine (ClCl) 242.0
Formed: C-Cl in C#CCC1CCC(c2ccc(N)cc2Cl)CC1 401.8, H-Cl in hydrogen chloride (Cl) 431.1
ΔH = 709.4 - 832.9 = -123.5 kJ/mol